**Conformers, computed (isolated molecules, atoms numbered as in the SMILES, hydrogens last, ±0.004 eV)**

COC/C=C/C(=O)OCN:

| conformer | shape | ΔE (eV) |
| --- | --- | --- |
| 1 | C1-O2-C3-C4 -180°; O2-C3-C4-C5 -1°; C4-C5-C6-O7 -2°; C5-C6-O8-C9 -180°; C6-O8-C9-N10 177° | 0.000 |
| 2 | C1-O2-C3-C4 180°; O2-C3-C4-C5 0°; C4-C5-C6-O7 -180°; C5-C6-O8-C9 180°; C6-O8-C9-N10 -179° | 0.035 |
| 3 | C1-O2-C3-C4 -69°; O2-C3-C4-C5 127°; C4-C5-C6-O7 -1°; C5-C6-O8-C9 -179°; C6-O8-C9-N10 178° | 0.047 |
| 4 | C1-O2-C3-C4 -177°; O2-C3-C4-C5 -131°; C4-C5-C6-O7 1°; C5-C6-O8-C9 180°; C6-O8-C9-N10 178° | 0.056 |
| 5 | C1-O2-C3-C4 177°; O2-C3-C4-C5 129°; C4-C5-C6-O7 178°; C5-C6-O8-C9 178°; C6-O8-C9-N10 -179° | 0.068 |

COC/C=C\C(=O)OCN:

| conformer | shape | ΔE (eV) |
| --- | --- | --- |
| 1 | C1-O2-C3-C4 -179°; O2-C3-C4-C5 180°; C4-C5-C6-O7 0°; C5-C6-O8-C9 180°; C6-O8-C9-N10 179° | 0.000 |
| 2 | C1-O2-C3-C4 -77°; O2-C3-C4-C5 170°; C4-C5-C6-O7 5°; C5-C6-O8-C9 180°; C6-O8-C9-N10 179° | 0.048 |
| 3 | C1-O2-C3-C4 -76°; O2-C3-C4-C5 120°; C4-C5-C6-O7 -7°; C5-C6-O8-C9 180°; C6-O8-C9-N10 177° | 0.078 |
| 4 | C1-O2-C3-C4 -179°; O2-C3-C4-C5 178°; C4-C5-C6-O7 -178°; C5-C6-O8-C9 -180°; C6-O8-C9-N10 179° | 0.078 |

O=[N+]([O-])CO[N+](=O)[O-]:

| conformer | shape | ΔE (eV) |
| --- | --- | --- |
| 1 | O1-N2-C4-O5 175°; N2-C4-O5-N6 76°; C4-O5-N6-O7 7° | 0.000 |
| 2 | O1-N2-C4-O5 -90°; N2-C4-O5-N6 -179°; C4-O5-N6-O7 0° | 0.278 |